Bond lengths and angles of C=Cc1nccc([SiH3])n1, calculated (isolated molecules, atoms numbered as in the SMILES, hydrogens last)

bond: length (Å)
- C1=C2: 1.334
- C2-C3: 1.469
- C3:N4: 1.344
- N4:C5: 1.326
- C5:C6: 1.391
- C6:C7: 1.390
- C7-Si8: 1.879
- C7:N9: 1.348
- N9:C3: 1.337
- C1-H10: 1.080
- C1-H11: 1.080
- C2-H12: 1.081
- C5-H13: 1.083
- C6-H14: 1.080
- Si8-H15: 1.473
- Si8-H16: 1.473
- Si8-H17: 1.477

angle: value (degrees)
- C1-C2-C3: 123.5
- C2-C3-N4: 118.2
- C2-C3-N9: 116.1
- N4-C3-N9: 125.7
- C3-N4-C5: 116.4
- N4-C5-C6: 122.6
- C5-C6-C7: 117.2
- C6-C7-Si8: 124.0
- C6-C7-N9: 120.7
- Si8-C7-N9: 115.2
- C7-N9-C3: 117.4